A distorted molecule: computed positions (Å) and forces (eV/Å, ±0.009); atoms in the order of the SMILES, hydrogens last

# CP(C)[C@@H]1C[C@@H]1/C=C\C=O

Energy above the relaxed shape: 3.705 eV

atom x y z Fx Fy Fz
C1 1.927 0.297 -2.553 2.053 -3.815 -0.422
P2 0.642 0.785 -1.478 -4.094 -2.623 -0.260
C3 1.457 1.837 -0.422 2.758 1.896 3.468
C4 0.421 -0.816 -0.366 12.020 7.478 -2.090
C5 -0.467 -1.766 -0.565 -1.883 -11.571 -3.138
C6 -0.548 -0.989 0.577 -5.897 3.259 6.965
C7 -1.758 -0.060 0.598 -0.754 0.866 1.790
C8 -2.439 0.466 1.743 0.315 -1.091 -2.352
C9 -2.075 0.038 3.167 4.899 -2.666 -4.619
O10 -1.036 -0.720 3.360 -4.268 3.022 0.478
H11 2.216 1.053 -3.221 0.520 1.325 -0.624
H12 2.871 -0.152 -2.021 -1.538 0.921 -0.847
H13 1.561 -0.521 -3.255 0.289 0.807 0.979
H14 2.470 1.377 -0.064 -1.470 0.975 -0.597
H15 0.898 2.111 0.530 0.450 -0.393 -1.322
H16 1.636 2.783 -0.984 0.155 -0.596 0.547
H17 1.520 -0.982 0.061 -2.207 -0.155 -1.034
H18 -1.078 -1.674 -1.422 -1.156 0.087 -0.379
H19 -0.153 -2.966 -0.387 -0.826 3.263 -0.660
H20 -0.260 -1.279 1.594 -0.227 -0.370 -0.869
H21 -2.130 0.191 -0.429 0.230 -0.017 1.147
H22 -3.396 1.090 1.476 1.961 -1.176 1.049
H23 -2.730 0.445 3.835 -1.331 0.575 2.790